Molecules relaxed and distorted: computed positions (Å); atoms in the order of the SMILES, hydrogens last

**FC(F)[C@H]1C=CCC[C@H]1S**

Relaxed:
{"atoms": ["F", "C", "F", "C", "C", "C", "C", "C", "C", "S", "H", "H", "H", "H", "H", "H", "H", "H", "H", "H"],
 "positions": [[-0.105, 3.271, 0.016], [-0.896, 2.163, 0.081], [-1.95, 2.382, -0.749], [-0.115, 0.962, -0.401], [1.102, 0.726, 0.454], [1.59, -0.492, 0.697], [0.987, -1.753, 0.152], [-0.073, -1.471, -0.908], [-0.971, -0.302, -0.514], [-1.961, -0.661, 0.976], [-1.276, 2.075, 1.096], [0.207, 1.229, -1.414], [1.596, 1.598, 0.862], [2.467, -0.589, 1.325], [0.554, -2.331, 0.973], [1.773, -2.381, -0.269], [-0.678, -2.359, -1.088], [0.42, -1.206, -1.848], [-1.733, -0.146, -1.276], [-0.937, -0.715, 1.836]]}

2.517 eV higher:
{"atoms": ["F", "C", "F", "C", "C", "C", "C", "C", "C", "S", "H", "H", "H", "H", "H", "H", "H", "H", "H", "H"],
 "positions": [[-0.148, 3.321, 0.135], [-0.862, 2.189, 0.089], [-1.983, 2.385, -0.638], [-0.136, 0.931, -0.383], [1.197, 0.722, 0.489], [1.549, -0.471, 0.648], [1.073, -1.729, 0.182], [-0.106, -1.48, -0.943], [-0.961, -0.341, -0.68], [-2.003, -0.703, 0.961], [-1.315, 2.177, 1.055], [0.275, 1.299, -1.447], [1.504, 1.539, 0.881], [2.528, -0.64, 1.3], [0.543, -2.276, 0.928], [1.759, -2.451, -0.315], [-0.494, -2.453, -1.078], [0.337, -1.101, -1.923], [-1.709, -0.097, -1.358], [-1.029, -0.637, 1.957]]}

**O=C[C@H](/C=C\c1ccc(C(F)(F)F)cc1)[N+](=O)[O-]**

Relaxed:
{"atoms": ["O", "C", "C", "C", "C", "C", "C", "C", "C", "C", "F", "F", "F", "C", "C", "N", "O", "O", "H", "H", "H", "H", "H", "H", "H", "H"],
 "positions": [[-2.238, 2.192, -1.509], [-1.486, 2.977, -0.997], [-0.136, 2.539, -0.43], [-0.252, 2.276, 1.04], [-0.21, 1.067, 1.612], [-0.067, -0.241, 0.956], [-0.736, -0.573, -0.224], [-0.56, -1.825, -0.806], [0.279, -2.753, -0.207], [0.507, -4.099, -0.828], [-0.363, -4.359, -1.806], [0.401, -5.081, 0.076], [1.736, -4.193, -1.355], [0.936, -2.443, 0.982], [0.754, -1.2, 1.562], [0.833, 3.669, -0.645], [1.798, 3.454, -1.353], [0.559, 4.732, -0.104], [-1.729, 4.043, -0.873], [0.247, 1.69, -0.986], [-0.359, 3.159, 1.656], [-0.249, 1.044, 2.695], [-1.421, 0.129, -0.679], [-1.086, -2.077, -1.714], [1.578, -3.175, 1.45], [1.259, -0.96, 2.487]]}

0.276 eV higher:
{"atoms": ["O", "C", "C", "C", "C", "C", "C", "C", "C", "C", "F", "F", "F", "C", "C", "N", "O", "O", "H", "H", "H", "H", "H", "H", "H", "H"],
 "positions": [[-2.238, 2.192, -1.509], [-1.486, 2.977, -0.997], [-0.136, 2.539, -0.43], [-0.261, 2.347, 1.089], [-0.21, 1.067, 1.612], [-0.067, -0.241, 0.956], [-0.736, -0.573, -0.224], [-0.56, -1.825, -0.806], [0.279, -2.753, -0.207], [0.507, -4.099, -0.828], [-0.363, -4.359, -1.806], [0.401, -5.081, 0.076], [1.736, -4.193, -1.355], [0.936, -2.443, 0.982], [0.754, -1.2, 1.562], [0.833, 3.669, -0.645], [1.798, 3.454, -1.353], [0.559, 4.732, -0.104], [-1.729, 4.043, -0.873], [0.247, 1.69, -0.986], [-0.359, 3.159, 1.656], [-0.249, 1.044, 2.695], [-1.421, 0.129, -0.679], [-1.086, -2.077, -1.714], [1.578, -3.175, 1.45], [1.259, -0.96, 2.487]]}

**N#C[C@@H]1CC[C@@H](Cl)CC1**

Relaxed:
{"atoms": ["N", "C", "C", "C", "C", "C", "Cl", "C", "C", "H", "H", "H", "H", "H", "H", "H", "H", "H", "H"],
 "positions": [[2.928, -0.763, -0.808], [2.023, -0.043, -0.782], [0.845, 0.833, -0.721], [0.507, 1.156, 0.742], [0.048, -0.085, 1.495], [-1.113, -0.783, 0.803], [-2.595, 0.244, 0.917], [-0.805, -1.079, -0.656], [-0.349, 0.161, -1.413], [1.101, 1.753, -1.246], [-0.289, 1.901, 0.743], [1.371, 1.596, 1.237], [-0.23, 0.171, 2.516], [0.871, -0.805, 1.549], [-1.376, -1.697, 1.329], [-1.677, -1.518, -1.138], [-0.009, -1.829, -0.673], [-0.087, -0.101, -2.438], [-1.162, 0.887, -1.456]]}

3.287 eV higher:
{"atoms": ["N", "C", "C", "C", "C", "C", "Cl", "C", "C", "H", "H", "H", "H", "H", "H", "H", "H", "H", "H"],
 "positions": [[2.966, -0.76, -0.836], [1.979, -0.065, -0.748], [0.961, 0.777, -0.764], [0.368, 1.221, 0.587], [0.09, -0.116, 1.428], [-1.258, -0.869, 0.75], [-2.648, 0.371, 0.952], [-0.875, -1.165, -0.685], [-0.273, 0.137, -1.393], [1.122, 1.744, -1.164], [-0.32, 1.953, 0.682], [1.408, 1.561, 1.235], [-0.311, 0.289, 2.442], [0.739, -0.858, 1.592], [-1.433, -1.743, 1.39], [-1.634, -1.525, -1.211], [-0.064, -1.875, -0.731], [-0.206, -0.13, -2.493], [-1.214, 0.875, -1.397]]}